## Computed bonds broken and formed (gas phase, 298.15 K, bond dissociation enthalpies in kJ/mol, from a machine-learned potential, ±2 kJ/mol)

OCN1CCC(Cl)CC1 + OO → ON1CCC(Cl)CC1 + OCO: ΔH -122 kJ/mol
  broken: N-C in OCN1CCC(Cl)CC1 346, O-O in OO 210
  formed: N-O in ON1CCC(Cl)CC1 265, C-O in OCO 413